# Calculated enthalpies of isomers (gas phase, 298.15 K)

## C7H10F2N2O3 (±0.01 eV)

isomer: enthalpy above the lowest of these (eV)
NC(=O)N1[C@@H]2[C@@H](C(F)F)[C@@H](O)OC[C@@H]21: 0.054
NC(=O)N1[C@@H]2[C@@H](C(F)F)[C@H](O)OC[C@@H]21: 0.000

## C7H8O5 (±0.01 eV)

CC(=O)[C@@H]1C[C@@H](C(=O)O)C(=O)O1: 0.004
CC(=O)[C@@H]1C[C@H](C(=O)O)C(=O)O1: 0.000

## C12H16N2O (±0.03 eV)

CN(/C=C/[C@@H]1CO1)Cc1ccc(N)cc1: 2.431
C=C[C@@H](N/C=C/CCO)c1ccncc1: 2.072
CN(C)c1ccc2cc(N(C)C)oc2c1: 1.451
CN(C)[C@@H](CO)Cc1ccc(C#N)cc1: 1.209
C=C[C@@H](NC(=O)c1ccccc1)N(C)C: 1.005
C=Cc1cccc(NC(=O)CN(C)C)c1: 0.857
CC(C)(C)/C=N/C(=O)Cc1ccncc1: 0.645
CC(=O)NCN(C)/C=C/c1ccccc1: 0.608
Cc1ccc(CC(=O)/N=C/N(C)C)cc1: 0.479
C=CCNC(=O)NCCc1ccccc1: 0.360
O=C(N[C@@H]1CCCNC1)c1ccccc1: 0.026
NC[C@@H]1CC(=O)N(Cc2ccccc2)C1: 0.000

## C8H7F3 (±0.009 eV)

FC(F)(F)[C@@H]1[C@@H]2C=CC=C[C@@H]21: 0.248
FC(F)(F)[C@H]1[C@@H]2C=CC=C[C@@H]21: 0.000

## C13H22FN3O2S (±0.013 eV)

C=C[C@@H]1SCN(CCO)[C@@]1(C)/C=N\[C@@H]1N[C@]1(F)CCO: 0.184
C=C[C@@H]1SCN(CCO)[C@@]1(C)/C=N/[C@@H]1N[C@@]1(F)CCO: 0.098
C=C[C@@H]1SCN(CCO)[C@]1(C)/C=N/[C@@H]1N[C@]1(F)CCO: 0.005
C=C[C@@H]1SCN(CCO)[C@@]1(C)/C=N/[C@@H]1N[C@]1(F)CCO: 0.000

## C7H12O (±0.008 eV)

C=C[C@@H]1C[C@H]1CCO: 0.001
C=C[C@@H]1C[C@@H]1CCO: 0.000

## C9H11N7S2 (±0.012 eV)

C(=N/c1cnn[nH]1)/[C@@H]1CSC[C@@H]1Sc1nnc[nH]1: 0.131
C(=N/c1cnn[nH]1)/[C@@H]1CSC[C@H]1Sc1nnc[nH]1: 0.098
C(=N\c1cnn[nH]1)/[C@@H]1CSC[C@@H]1Sc1nnc[nH]1: 0.047
C(=N\c1cnn[nH]1)/[C@@H]1CSC[C@H]1Sc1nnc[nH]1: 0.000

## C18H29N3 (±0.013 eV)

CC[C@@]12CCCC[C@@]1(C)CCC[C@]2(N)Cc1cncnc1: 0.351
CC[C@@]12CCCC[C@@]1(C)CCC[C@@]2(N)Cc1cncnc1: 0.165
CC[C@@]12CCCC[C@]1(C)CCC[C@@]2(N)Cc1cncnc1: 0.047
CC[C@@]12CCCC[C@]1(C)CCC[C@]2(N)Cc1cncnc1: 0.000